**Calculated vibrations of O=P(O)(O)Oc1ccc(Cl)cc1, C6H6ClO4P (isolated molecules, harmonic)**

Harmonic vibrations (cm^-1): 23, 43, 82, 136, 174, 221, 251, 273, 322, 344, 408, 410, 423, 445, 478, 509, 544, 637, 656, 717, 787, 831, 854, 896, 954, 963, 980, 984, 1036, 1054, 1062, 1116, 1120, 1184, 1250, 1300, 1319, 1338, 1436, 1528, 1632, 1643, 3208, 3211, 3222, 3224, 3854, 3858
Zero-point energy: 316.7 kJ/mol
Entropy at 298.15 K (vibrations below 60 cm^-1 counted as 60): 449.8 J/(mol K)
Rotational constants (GHz): 2.367, 0.315, 0.300